Computed electron affinities of radicals (isolated molecules, 298.15 K, from a machine-learned potential, ±2 kJ/mol):

{"radical": "[CH2]C(=O)C1CCN(C=O)C1", "anion": "[CH2-]C(=O)C1CCN(C=O)C1", "electron_affinity_kj_per_mol": 230}
{"radical": "CC(=O)[C]1CCN(C=O)C1", "anion": "CC(=O)[C-]1CCN(C=O)C1", "electron_affinity_kj_per_mol": 196}
{"radical": "[CH2]C(=O)C1CCN(Cl)C1", "anion": "[CH2-]C(=O)C1CCN(Cl)C1", "electron_affinity_kj_per_mol": 217}
{"radical": "CC(=O)[C]1CCN(Cl)C1", "anion": "CC(=O)[C-]1CCN(Cl)C1", "electron_affinity_kj_per_mol": 183}
{"radical": "[CH2]C(=O)C1CCN(S)C1", "anion": "[CH2-]C(=O)C1CCN(S)C1", "electron_affinity_kj_per_mol": 211}
{"radical": "CC(=O)[C]1CCN(S)C1", "anion": "CC(=O)[C-]1CCN(S)C1", "electron_affinity_kj_per_mol": 171}
{"radical": "CC(=O)C1CCN([S])C1", "anion": "CC(=O)C1CCN([S-])C1", "electron_affinity_kj_per_mol": 154}
{"radical": "[CH2]C(=O)C1CCNC1", "anion": "[CH2-]C(=O)C1CCNC1", "electron_affinity_kj_per_mol": 193}
{"radical": "CC(=O)[C]1CCNC1", "anion": "CC(=O)[C-]1CCNC1", "electron_affinity_kj_per_mol": 144}
{"radical": "CC(=O)C1CC[N]C1", "anion": "CC(=O)C1CC[N-]C1", "electron_affinity_kj_per_mol": 116}